**Conformers (computed, isolated molecules, atoms numbered as in the SMILES, hydrogens last, ±0.4 kJ/mol)**

CN[C@H](F)c1ccc(C(C)(C)C=O)o1:

| conformer | shape | relative energy (kJ/mol) |
| --- | --- | --- |
| 1 | C1-N2-C3-F4 -63°; N2-C3-C5-C6 -13°; C7-C8-C9-C10 130°; C8-C9-C12-O13 126° | 0.00 |
| 2 | C1-N2-C3-F4 -57°; N2-C3-C5-C6 -135°; C7-C8-C9-C10 -11°; C8-C9-C12-O13 -127° | 0.37 |
| 3 | C1-N2-C3-F4 61°; N2-C3-C5-C6 126°; C7-C8-C9-C10 132°; C8-C9-C12-O13 125° | 1.89 |

O=C(Oc1nnon1)[C@H]1CC[C@H]2SCS[C@]23CCO[C@H]13:

| conformer | shape | relative energy (kJ/mol) |
| --- | --- | --- |
| 1 | O1-C2-O3-C4 -1°; C2-O3-C4-N5 77°; O1-C2-C9-C10 6°; C2 on C9 axial; S13 on C12 equatorial; S15 on C16 axial; C17 on C16 equatorial; O19 on C20 axial | 0.00 |
| 2 | O1-C2-O3-C4 5°; C2-O3-C4-N5 78°; O1-C2-C9-C10 -161°; C2 on C9 axial; S13 on C12 equatorial; S15 on C16 axial; C17 on C16 equatorial; O19 on C20 axial | 8.02 |
| 3 | O1-C2-O3-C4 3°; C2-O3-C4-N5 77°; O1-C2-C9-C10 -67° | 16.02 |
| 4 | O1-C2-O3-C4 5°; C2-O3-C4-N5 75°; O1-C2-C9-C10 104° | 16.99 |